Bonds broken and formed, computed (isolated molecules, 298.15 K, bond dissociation enthalpies in kJ/mol, machine-learned potential, ±2 kJ/mol)

C#CC1CC(F)C(=O)O1 + F → C#CF + O=C1OCCC1F
Broken: C-C in C#CC1CC(F)C(=O)O1 503.1, F-H in F 570.3
Formed: C-F in C#CF 542.4, C-H in O=C1OCCC1F 408.9
ΔH = 1073.4 - 951.3 = 122.1 kJ/mol

C=CC1CC(C)C(=O)O1 + OO → C=CC1CC(CO)C(=O)O1 + O
Broken: C-H in C=CC1CC(C)C(=O)O1 428.0, O-O in OO 209.5
Formed: C-O in C=CC1CC(CO)C(=O)O1 404.6, H-O in O 496.4
ΔH = 637.5 - 901.0 = -263.5 kJ/mol